Calculated reaction thermochemistry (isolated molecules, 298.15 K, ±1.8 to 4 kJ/mol)

{"reaction": "FC(F)(F)c1ccc(C=CS)cc1 + Cl (hydrogen chloride) → FC(F)(F)c1ccc(CC(S)Cl)cc1", "type": "addition of hydrogen chloride to the C=C bond", "heat_of_reaction_kj_per_mol": -43}
{"reaction": "FC(F)(F)c1ccc(C=CS)cc1 + O[N+](=O)[O-] (nitric acid) → O=[N+]([O-])c1cc(C(F)(F)F)ccc1C=CS + O (water)", "type": "nitration of the aromatic ring with nitric acid", "heat_of_reaction_kj_per_mol": -105}
{"reaction": "FC(F)(F)c1ccc(C=CS)cc1 + O (water) → OC(CS)c1ccc(C(F)(F)F)cc1", "type": "addition of water to the C=C bond", "heat_of_reaction_kj_per_mol": -36}
{"reaction": "FC(F)(F)c1ccc(C=CS)cc1 + C=CC=C (1,3-butadiene) → FC(F)(F)c1ccc(C2CC=CCC2S)cc1", "type": "Diels-Alder reaction with 1,3-butadiene", "heat_of_reaction_kj_per_mol": -158}
{"reaction": "FC(F)C=CS + Cl (hydrogen chloride) → FC(F)CC(S)Cl", "type": "addition of hydrogen chloride to the C=C bond", "heat_of_reaction_kj_per_mol": -57}
{"reaction": "FC(F)C=CS + Br (hydrogen bromide) → FC(F)C(Br)CS", "type": "addition of hydrogen bromide to the C=C bond", "heat_of_reaction_kj_per_mol": -64}
{"reaction": "FC(F)C=CS + C (methane) → CC=CS + FCF", "type": "exchange of groups with methane", "heat_of_reaction_kj_per_mol": 29}
{"reaction": "FC(F)C=CS + Br (hydrogen bromide) → FC(F)CC(S)Br", "type": "addition of hydrogen bromide to the C=C bond", "heat_of_reaction_kj_per_mol": -63}
{"reaction": "OCCC=CS + C (methane) → CC=CS + CCO (ethanol)", "type": "exchange of groups with methane", "heat_of_reaction_kj_per_mol": 17}
{"reaction": "OCCC=CS + [H][H] (hydrogen) → OCCCCS", "type": "hydrogenation of the C=C bond", "heat_of_reaction_kj_per_mol": -111}
{"reaction": "OCCC=CS + BrBr (bromine) → OCCC(Br)C(S)Br", "type": "addition of bromine to the C=C bond", "heat_of_reaction_kj_per_mol": -106}
{"reaction": "OCCC=CS + C=CC=C (1,3-butadiene) → OCCC1CC=CCC1S", "type": "Diels-Alder reaction with 1,3-butadiene", "heat_of_reaction_kj_per_mol": -160}